Computed electron affinities of radicals (gas phase, 298.15 K, from a machine-learned potential, ±0.02 eV)

radical: anion, electron affinity (eV)
[CH2]S(=O)(=O)N1CCC(C(C)C)CC1: [CH2-]S(=O)(=O)N1CCC(C(C)C)CC1, 2.193